## Reaction energies, calculated (gas phase, 298.15 K, ±0.04 eV)

{"reaction": "COC(=O)c1cccc(C)c1 + O=COCF -> COC(=O)c1cccc(C(=O)OCF)c1 + C", "heat_of_reaction_ev": -0.429}
{"reaction": "COC=O + Cc1cccc(C(=O)OCF)c1 -> COC(=O)c1cccc(C(=O)OCF)c1 + C", "heat_of_reaction_ev": -0.400}
{"reaction": "COC(=O)c1cccc(C(=O)O)c1 + OCF -> COC(=O)c1cccc(C(=O)OCF)c1 + O", "heat_of_reaction_ev": 0.013}
{"reaction": "O=C(OCF)c1cccc(C(=O)OCCl)c1 + Cl -> COC(=O)c1cccc(C(=O)OCF)c1 + ClCl", "heat_of_reaction_ev": 1.185}
{"reaction": "COC(=O)c1ccc(Cl)c(C(=O)OCF)c1 + Cl -> COC(=O)c1cccc(C(=O)OCF)c1 + ClCl", "heat_of_reaction_ev": 1.040}
{"reaction": "COC(=O)c1cc(Cl)cc(C(=O)OCF)c1 + Cl -> COC(=O)c1cccc(C(=O)OCF)c1 + ClCl", "heat_of_reaction_ev": 1.215}
{"reaction": "COC(=O)c1cc(C(=O)OCF)cc([N+](=O)[O-])c1 + O -> COC(=O)c1cccc(C(=O)OCF)c1 + O[N+](=O)[O-]", "heat_of_reaction_ev": 1.206}
{"reaction": "CO + O=C(O)c1cccc(C(=O)OCF)c1 -> COC(=O)c1cccc(C(=O)OCF)c1 + O", "heat_of_reaction_ev": -0.224}
{"reaction": "COC(=O)c1cc(C(=O)OCN(C)C)ccc1[N+](=O)[O-] + O -> COC(=O)c1cccc(C(=O)OCN(C)C)c1 + O[N+](=O)[O-]", "heat_of_reaction_ev": 0.961}
{"reaction": "COC(=O)c1cc(Cl)cc(C(=O)OCN(C)C)c1 + Cl -> COC(=O)c1cccc(C(=O)OCN(C)C)c1 + ClCl", "heat_of_reaction_ev": 1.223}
{"reaction": "CN(C)COC=O + COC(=O)c1cccc(C)c1 -> COC(=O)c1cccc(C(=O)OCN(C)C)c1 + C", "heat_of_reaction_ev": -0.444}
{"reaction": "CN(C)COC(=O)c1cccc(C(=O)O)c1 + CO -> COC(=O)c1cccc(C(=O)OCN(C)C)c1 + O", "heat_of_reaction_ev": -0.222}
{"reaction": "COC=O + Cc1cccc(C(=O)OCN(C)C)c1 -> COC(=O)c1cccc(C(=O)OCN(C)C)c1 + C", "heat_of_reaction_ev": -0.417}
{"reaction": "COC(=O)c1cccc(C(=O)OCN(C)C)c1[N+](=O)[O-] + O -> COC(=O)c1cccc(C(=O)OCN(C)C)c1 + O[N+](=O)[O-]", "heat_of_reaction_ev": 0.863}
{"reaction": "COC(=O)c1cccc(C(=O)OC(Cl)N(C)C)c1 + Cl -> COC(=O)c1cccc(C(=O)OCN(C)C)c1 + ClCl", "heat_of_reaction_ev": 1.360}
{"reaction": "COC(=O)c1ccc(Cl)c(C(=O)OCN(C)C)c1 + Cl -> COC(=O)c1cccc(C(=O)OCN(C)C)c1 + ClCl", "heat_of_reaction_ev": 1.057}